Isomers of C7H12ClF3O, computed (gas phase, 298.15 K, machine-learned potential, ±2 kJ/mol)

isomer: relative enthalpy (kJ/mol)
CC(C)[C@H](Cl)CCOC(F)(F)F: 0.0
CC(C)(C)C[C@H](Cl)OC(F)(F)F: 6.6